# Conformers, calculated (isolated molecules, atoms numbered as in the SMILES, hydrogens last, from a machine-learned potential, ±0.1 kcal/mol)

## CCO[C@@H]1CSCC[C@@H]2CCCC[C@@H]2C1

| conformer | shape | energy above the lowest (kcal/mol) |
| --- | --- | --- |
| 1 | C1-C2-O3-C4 -176°; C2-O3-C4-C5 -80°; C8 on C9 axial; C15 on C14 equatorial | 0.00 |
| 2 | C1-C2-O3-C4 -84°; C2-O3-C4-C5 -86°; C8 on C9 axial; C15 on C14 equatorial | 0.88 |
| 3 | C1-C2-O3-C4 84°; C2-O3-C4-C5 -158°; C8 on C9 axial; C15 on C14 equatorial | 0.95 |
| 4 | C1-C2-O3-C4 177°; C2-O3-C4-C5 -82°; C8 on C9 axial; C15 on C14 equatorial | 1.32 |
| 5 | C1-C2-O3-C4 -176°; C2-O3-C4-C5 -154°; C8 on C9 axial; C15 on C14 equatorial | 1.49 |

## CCO[C@@H]1CSCC[C@@H]2CCCC[C@H]2C1

| conformer | shape | energy above the lowest (kcal/mol) |
| --- | --- | --- |
| 1 | C1-C2-O3-C4 -179°; C2-O3-C4-C5 -81°; C8 on C9 equatorial; C15 on C14 equatorial | 0.00 |
| 2 | C1-C2-O3-C4 180°; C2-O3-C4-C5 -152°; C8 on C9 equatorial; C15 on C14 equatorial | 0.08 |
| 3 | C1-C2-O3-C4 -83°; C2-O3-C4-C5 -87°; C8 on C9 equatorial; C15 on C14 equatorial | 1.01 |
| 4 | C1-C2-O3-C4 174°; C2-O3-C4-C5 63°; C8 on C9 equatorial; C15 on C14 equatorial | 1.15 |

## CCO[C@@H]1CSCC[C@H]2CCCC[C@@H]2C1

| conformer | shape | energy above the lowest (kcal/mol) |
| --- | --- | --- |
| 1 | C1-C2-O3-C4 -174°; C2-O3-C4-C5 -155°; C8 on C9 equatorial; C15 on C14 equatorial | 0.00 |
| 2 | C1-C2-O3-C4 -179°; C2-O3-C4-C5 -165°; C8 on C9 equatorial; C15 on C14 equatorial | 0.15 |
| 3 | C1-C2-O3-C4 -177°; C2-O3-C4-C5 -63°; C8 on C9 equatorial; C15 on C14 equatorial | 0.41 |
| 4 | C1-C2-O3-C4 -83°; C2-O3-C4-C5 -82°; C8 on C9 equatorial; C15 on C14 equatorial | 1.11 |
| 5 | C1-C2-O3-C4 -65°; C2-O3-C4-C5 -58°; C8 on C9 equatorial; C15 on C14 equatorial | 2.13 |

## CCO[C@@H]1CSCC[C@H]2CCCC[C@H]2C1

| conformer | shape | energy above the lowest (kcal/mol) |
| --- | --- | --- |
| 1 | C1-C2-O3-C4 -178°; C2-O3-C4-C5 -158°; C8 on C9 equatorial; C15 on C14 axial | 0.00 |
| 2 | C1-C2-O3-C4 176°; C2-O3-C4-C5 -165°; C8 on C9 axial; C15 on C14 equatorial | 0.03 |
| 3 | C1-C2-O3-C4 -174°; C2-O3-C4-C5 -72°; C8 on C9 axial; C15 on C14 equatorial | 0.73 |
| 4 | C1-C2-O3-C4 84°; C2-O3-C4-C5 -149°; C8 on C9 axial; C15 on C14 equatorial | 1.53 |
| 5 | C1-C2-O3-C4 77°; C2-O3-C4-C5 -160°; C8 on C9 axial; C15 on C14 equatorial | 1.54 |

## CCO[C@@H]1CSS[C@@]1(C#CO)C(N)=O

| conformer | shape | energy above the lowest (kcal/mol) |
| --- | --- | --- |
| 1 | C1-C2-O3-C4 179°; C2-O3-C4-C5 -85°; S7-C8-C12-N13 -47°; C8-C12-N13-H24 19° | 0.00 |
| 2 | C1-C2-O3-C4 80°; C2-O3-C4-C5 -134°; S7-C8-C12-N13 -44°; C8-C12-N13-H24 21° | 0.57 |
| 3 | C1-C2-O3-C4 -177°; C2-O3-C4-C5 -106°; S7-C8-C12-N13 -98°; C8-C12-N13-H24 -177° | 1.12 |
| 4 | C1-C2-O3-C4 -178°; C2-O3-C4-C5 -110°; S7-C8-C12-N13 -93°; C8-C12-N13-H24 -178° | 1.30 |
| 5 | C1-C2-O3-C4 -82°; C2-O3-C4-C5 -94°; S7-C8-C12-N13 -91°; C8-C12-N13-H24 -13° | 1.75 |

## CCO[C@@H]1CSS[C@]1(C#CO)C(N)=O

| conformer | shape | energy above the lowest (kcal/mol) |
| --- | --- | --- |
| 1 | C1-C2-O3-C4 -175°; C2-O3-C4-C5 -154°; S7-C8-C12-N13 -35°; C8-C12-N13-H24 16° | 0.00 |
| 2 | C1-C2-O3-C4 75°; C2-O3-C4-C5 -124°; S7-C8-C12-N13 -9°; C8-C12-N13-H24 -7° | 0.42 |
| 3 | C1-C2-O3-C4 -178°; C2-O3-C4-C5 -109°; S7-C8-C12-N13 40°; C8-C12-N13-H24 172° | 0.94 |
| 4 | C1-C2-O3-C4 81°; C2-O3-C4-C5 -152°; S7-C8-C12-N13 -34°; C8-C12-N13-H24 -178° | 1.29 |
| 5 | C1-C2-O3-C4 -176°; C2-O3-C4-C5 -83°; S7-C8-C12-N13 -51°; C8-C12-N13-H24 20° | 2.53 |